Calculated reaction thermochemistry (isolated molecules, 298.15 K, from a machine-learned potential, ±0.03 eV):

reaction	ΔH (eV)	ΔG (eV)
BCc1ccccc1 + ClCl = BCc1ccc(Cl)cc1 + Cl	-1.271	-1.252
C=CC1CCC1C#CC + [H][H] = CC#CC1CCC1CC	-1.316	-0.939
COc1ncc(F)cn1 + O[N+](=O)[O-] = COc1ncc(F)c([N+](=O)[O-])n1 + O	-0.935	-0.885
CC1CCC(C)C1 + ClCl = CC1CC(C)C(Cl)C1 + Cl	-1.388	-1.356
O=CCC(=O)CC(=O)O + [H][H] = O=C(O)CC(=O)CCO	-0.859	-0.461
C1CNC2CSOC2C1 + ClCl = ClC1CCC2OSCC2N1 + Cl	-1.445	-1.416
O=Cn1nnnc1NO + CN = CN=Cn1nnnc1NO + O	-0.192	-0.127
C=C(C)C1OC1S + [H][H] = CC(C)C1OC1S	-1.226	-0.862
COC1(C)CCCS1 + ClCl = COC1(C)SCCC1Cl + Cl	-1.280	-1.246
CC(=O)CCC#N + C = C#N + CCCC(C)=O	0.428	0.430
O=C(CO)CO[N+](=O)[O-] + CN = CN=C(CO)CO[N+](=O)[O-] + O	-0.083	-0.035
c1csc(C2CN2)c1 + O[N+](=O)[O-] = O=[N+]([O-])c1ccsc1C1CN1 + O	-1.326	-1.254